# Isomers (computed, gas phase, 298.15 K)

## C5H12FNO2 (±0.19 kcal/mol)

isomer: relative enthalpy (kcal/mol)
NC[C@@H](O)[C@H](O)CCF: 0.2
NC[C@@H](O)[C@@H](O)CCF: 0.0

## C7H9FO2 (±0.5 kcal/mol)

COCc1ccc(CF)o1: 32.6
C=CC(=O)CCC(=O)CF: 20.3
O=C1O[C@@H](C2CC2)C[C@@H]1F: 18.1
O=C1O[C@@H](F)C[C@@H]1C1CC1: 9.0
O=C(F)CCC(=O)C1CC1: 7.1
C=C(C)C(=O)CCC(=O)F: 0.0